Effects of one substituent (calculated, gas phase, 298.15 K, ±0.5 kcal/mol):

Bond dissociation enthalpy

substituent: molecule | product | bond dissociation enthalpy (kcal/mol)
dimethylamino: C=Cc1c[nH]c(N(C)C)n1 | C=CC1=C[N]C(N(C)C)=N1 + [H] | 74.4
amino: C=Cc1c[nH]c(N)n1 | C=CC1=C[N]C(N)=N1 + [H] | 77.6
methylthio: C=Cc1c[nH]c(SC)n1 | C=CC1=C[N]C(SC)=N1 + [H] | 83.3
mercapto: C=Cc1c[nH]c(S)n1 | C=CC1=C[N]C(S)=N1 + [H] | 83.8
fluoro: C=Cc1c[nH]c(F)n1 | C=CC1=C[N]C(F)=N1 + [H] | 85.1
phenyl: C=Cc1c[nH]c(-c2ccccc2)n1 | C=CC1=C[N]C(c2ccccc2)=N1 + [H] | 85.2
acetamido: C=Cc1c[nH]c(NC(C)=O)n1 | C=CC1=C[N]C(NC(C)=O)=N1 + [H] | 86.5
cyclopropyl: C=Cc1c[nH]c(C2CC2)n1 | C=CC1=C[N]C(C2CC2)=N1 + [H] | 86.5
ethyl: C=Cc1c[nH]c(CC)n1 | C=CC1=C[N]C(CC)=N1 + [H] | 88.4
methyl: C=Cc1c[nH]c(C)n1 | C=CC1=C[N]C(C)=N1 + [H] | 88.4
hydroxymethyl: C=Cc1c[nH]c(CO)n1 | C=CC1=C[N]C(CO)=N1 + [H] | 88.4
isopropyl: C=Cc1c[nH]c(C(C)C)n1 | C=CC1=C[N]C(C(C)C)=N1 + [H] | 88.5
ethynyl: C#Cc1nc(C=C)c[nH]1 | C#CC1=NC(C=C)=C[N]1 + [H] | 89.3
cyano: C=Cc1c[nH]c(C#N)n1 | C=CC1=C[N]C(C#N)=N1 + [H] | 91.2
trifluoromethyl: C=Cc1c[nH]c(C(F)(F)F)n1 | C=CC1=C[N]C(C(F)(F)F)=N1 + [H] | 92.9
nitro: C=Cc1c[nH]c([N+](=O)[O-])n1 | C=CC1=C[N]C([N+](=O)[O-])=N1 + [H] | 94.9
formyl: C=Cc1c[nH]c(C=O)n1 | C=CC1=C[N]C(C=O)=N1 + [H] | 96.5
methoxycarbonyl: C=Cc1c[nH]c(C(=O)OC)n1 | C=CC1=C[N]C(C(=O)OC)=N1 + [H] | 96.5
acetyl: C=Cc1c[nH]c(C(C)=O)n1 | C=CC1=C[N]C(C(C)=O)=N1 + [H] | 97.3
carboxy: C=Cc1c[nH]c(C(=O)O)n1 | C=CC1=C[N]C(C(=O)O)=N1 + [H] | 97.4

isopropyl: C=CCC(N)CC(C)C | C=C[CH]C(N)CC(C)C + [H] | 84.6
hydroxymethyl: C=CCC(N)CCO | C=C[CH]C(N)CCO + [H] | 85.3
formyl: C=CCC(N)CC=O | C=C[CH]C(N)CC=O + [H] | 85.4
methylthio: C=CCC(N)CSC | C=C[CH]C(N)CSC + [H] | 85.5
aminomethyl: C=CCC(N)CCN | C=C[CH]C(N)CCN + [H] | 85.7
hydroxy: C=CCC(N)CO | C=C[CH]C(N)CO + [H] | 85.7
benzyl: C=CCC(N)CCc1ccccc1 | C=C[CH]C(N)CCc1ccccc1 + [H] | 86.0
chloro: C=CCC(N)CCl | C=C[CH]C(N)CCl + [H] | 86.4
cyclopropyl: C=CCC(N)CC1CC1 | C=C[CH]C(N)CC1CC1 + [H] | 86.5
methylsulfonyl: C=CCC(N)CS(C)(=O)=O | C=C[CH]C(N)CS(C)(=O)=O + [H] | 86.6
ethynyl: C#CCC(N)CC=C | C#CCC(N)[CH]C=C + [H] | 86.7
amino: C=CCC(N)CN | C=C[CH]C(N)CN + [H] | 86.9
methyl: C=CCC(N)CC | C=C[CH]C(N)CC + [H] | 87.0
acetamido: C=CCC(N)CNC(C)=O | C=C[CH]C(N)CNC(C)=O + [H] | 87.1
mercapto: C=CCC(N)CS | C=C[CH]C(N)CS + [H] | 87.2
vinyl: C=CCC(N)CC=C | C=C[CH]C(N)CC=C + [H] | 87.4
carboxy: C=CCC(N)CC(=O)O | C=C[CH]C(N)CC(=O)O + [H] | 87.7
fluoro: C=CCC(N)CF | C=C[CH]C(N)CF + [H] | 87.8
H: C=CCC(C)N | C=C[CH]C(C)N + [H] | 87.9
cyano: C=CCC(N)CC#N | C=C[CH]C(N)CC#N + [H] | 88.3

Proton affinity

substituent: molecule | product | proton affinity (kcal/mol)
hydroxy: COC(=O)CC(=O)CO | COC(=O)CC(=[OH+])CO | 197.9
formyl: COC(=O)CC(=O)CC=O | COC(=O)CC(=[OH+])CC=O | 201.9
cyclopropyl: COC(=O)CC(=O)CC1CC1 | COC(=O)CC(=[OH+])CC1CC1 | 203.7
mercapto: COC(=O)CC(=O)CS | COC(=O)CC(=[OH+])CS | 207.4
methylthio: COC(=O)CC(=O)CSC | COC(=O)CC(=[OH+])CSC | 208.2
H: COC(=O)CC(C)=O | COC(=O)CC(C)=[OH+] | 209.3
vinyl: C=CCC(=O)CC(=O)OC | C=CCC(=[OH+])CC(=O)OC | 209.4
methyl: CCC(=O)CC(=O)OC | CCC(=[OH+])CC(=O)OC | 209.5
ethyl: CCCC(=O)CC(=O)OC | CCCC(=[OH+])CC(=O)OC | 210.8
hydroxymethyl: COC(=O)CC(=O)CCO | COC(=O)CC(=[OH+])CCO | 211.5
isopropyl: COC(=O)CC(=O)CC(C)C | COC(=O)CC(=[OH+])CC(C)C | 211.6
phenyl: COC(=O)CC(=O)Cc1ccccc1 | COC(=O)CC(=[OH+])Cc1ccccc1 | 211.8
tert-butyl: COC(=O)CC(=O)CC(C)(C)C | COC(=O)CC(=[OH+])CC(C)(C)C | 213.1
dimethylphosphino: COC(=O)CC(=O)CP(C)C | COC(=O)CC(=[OH+])CP(C)C | 214.2
benzyl: COC(=O)CC(=O)CCc1ccccc1 | COC(=O)CC(=[OH+])CCc1ccccc1 | 215.2